Calculated heats of reaction (gas phase, 298.15 K, ±0.03 eV)

reaction                                                                                         type                                             ΔH (eV)
COc1ccc(C(N)=O)cn1 + nitric acid (O[N+](=O)[O-]) → COc1ccc(C(N)=O)c([N+](=O)[O-])n1 + water (O)  nitration of the aromatic ring with nitric acid  -1.101
CCCOC(=O)c1cccc(S(C)(=O)=O)c1 + methane (C) → ethane (CC) + CCOC(=O)c1cccc(S(C)(=O)=O)c1         exchange of groups with methane                  0.117
NC(=O)C1CCCC(F)O1 + chlorine (ClCl) → NC(=O)C1CCCC(F)(Cl)O1 + hydrogen chloride (Cl)             chlorination of a saturated carbon               -1.376